Computed positions (Å), relaxed molecules. Atoms in no particular order

atom x y z
C1 -1.009 -0.618 -3.115
H2 -2.357 -1.430 1.366
H3 -0.520 -1.237 -5.108
C4 -1.348 -1.044 1.425
H5 1.020 -0.141 2.209
C6 -0.683 -0.842 0.100
H7 -2.488 -0.223 -0.878
H8 -1.667 -1.459 -2.937
C9 -0.826 0.335 -2.110
C10 0.783 -0.127 4.266
C11 -0.366 -0.493 -4.340
H12 -1.479 -0.999 3.526
C13 0.667 1.545 -3.588
N14 0.391 -0.328 2.971
C15 0.476 0.590 -4.578
H16 1.013 -0.184 -0.585
O17 0.057 -0.347 5.217
H18 2.669 -0.123 5.236
H19 2.114 1.463 4.717
H20 2.774 0.335 3.521
H21 1.313 2.392 -3.767
H22 0.976 0.689 -5.532
C23 -0.873 -0.809 2.653
C24 0.019 1.415 -2.361
H25 0.162 2.166 -1.593
O26 0.656 -0.393 0.284
C27 2.180 0.415 4.429
H28 -1.521 1.102 -0.229
H29 -0.662 -1.803 -0.431
C30 -1.470 0.153 -0.764

Bonds of each atom but hydrogen, with their lengths:
C1: H8 1.083, C9 1.397, C11 1.389
C4: H2 1.082, C6 1.496, C23 1.337
C6: C4 1.496, O26 1.424, H29 1.098, C30 1.535
C9: C1 1.397, C24 1.394, C30 1.503
C10: N14 1.368, O17 1.217, C27 1.507
C11: C1 1.389, H3 1.080, C15 1.392
C13: C15 1.389, H21 1.080, C24 1.394
N14: H5 1.006, C10 1.368, C23 1.389
C15: C11 1.392, C13 1.389, H22 1.082
O17: C10 1.217
C23: C4 1.337, H12 1.080, N14 1.389
C24: C9 1.394, C13 1.394, H25 1.084
O26: C6 1.424, H16 0.962
C27: C10 1.507, H18 1.086, H19 1.089, H20 1.088
C30: C6 1.535, H7 1.091, C9 1.503, H28 1.091

Double bonds: C4=C23, C10=O17
Aromatic bonds: C1:C9, C1:C11, C9:C24, C11:C15, C13:C15, C13:C24

C6 [C@H]: H29, O26, C30 anticlockwise seen from C4
C23=C4 Z: N14 and C6 on the same side

SMILES: CC(=O)N/C=C\[C@H](O)Cc1ccccc1

Atoms in the order of the SMILES: C27, C10, O17, N14, C23, C4, C6, O26, C30, C9, C1, C11, C15, C13, C24


atom x y z
H1 2.199 0.117 2.848
C2 0.207 -1.044 -0.928
C3 0.801 -1.777 0.275
C4 -1.808 2.536 -1.290
H5 0.617 -0.841 2.854
C6 -0.612 0.179 -0.554
H7 -2.096 3.186 -2.111
C8 1.728 -0.908 1.067
H9 -0.413 -1.721 -1.516
Br10 -2.190 -0.371 0.505
H11 0.000 -2.145 0.917
H12 1.343 -2.648 -0.100
H13 -0.073 0.829 0.130
H14 -1.087 3.052 -0.659
H15 2.623 -0.564 0.558
C16 1.504 -0.522 2.322
H17 1.017 -0.696 -1.577
S18 -1.073 1.071 -2.027
H19 -2.689 2.265 -0.712

Bonds of each atom but hydrogen, with their lengths:
C2: C3 1.529, C6 1.519, H9 1.090, H17 1.095
C3: C2 1.529, C8 1.497, H11 1.090, H12 1.092
C4: H7 1.086, H14 1.088, S18 1.797, H19 1.088
C6: C2 1.519, Br10 1.978, H13 1.087, S18 1.783
C8: C3 1.497, H15 1.086, C16 1.332
Br10: C6 1.978
C16: H1 1.081, H5 1.082, C8 1.332
S18: C4 1.797, C6 1.783

Double bond: C8=C16

C6 [C@H]: H13, Br10, S18 anticlockwise seen from C2

SMILES: C=CCC[C@H](Br)SC

Atoms in the order of the SMILES: C16, C8, C3, C2, C6, Br10, S18, C4